**Calculated conformers (gas phase, atoms numbered as in the SMILES, hydrogens last, ±0.004 eV)**

C=CC(=C)SC

conformer: shape | ΔE (eV)
1: C1-C2-C3-C4 169°; C2-C3-S5-C6 -69° | 0.000
2: C1-C2-C3-C4 -44°; C2-C3-S5-C6 -49° | 0.055
3: C1-C2-C3-C4 32°; C2-C3-S5-C6 -66° | 0.146

O=CC(=O)/C=C/[C@H](O)C=O

1: O1-C2-C3-O4 -179°; C2-C3-C5-C6 -179°; C5-C6-C7-O8 4°; C6-C7-O8-H15 -126°; C6-C7-C9-O10 127°; hydrogen bond O8-H···O10 2.04 Å | 0.000
2: O1-C2-C3-O4 176°; C2-C3-C5-C6 -4°; C5-C6-C7-O8 3°; C6-C7-O8-H15 -125°; C6-C7-C9-O10 126°; hydrogen bond O8-H···O10 2.04 Å | 0.023
3: O1-C2-C3-O4 180°; C2-C3-C5-C6 -179°; C5-C6-C7-O8 -140°; C6-C7-O8-H15 -123°; C6-C7-C9-O10 123°; hydrogen bond O8-H···O10 2.04 Å | 0.036
4: O1-C2-C3-O4 -175°; C2-C3-C5-C6 -1°; C5-C6-C7-O8 -141°; C6-C7-O8-H15 -123°; C6-C7-C9-O10 123°; hydrogen bond O8-H···O10 2.04 Å | 0.072

O=CC(=O)/C=C\[C@H](O)C=O

1: O1-C2-C3-O4 -174°; C2-C3-C5-C6 166°; C5-C6-C7-O8 -157°; C6-C7-O8-H15 -124°; C6-C7-C9-O10 122°; hydrogen bond O8-H···O10 2.02 Å | 0.000
2: O1-C2-C3-O4 179°; C2-C3-C5-C6 -170°; C5-C6-C7-O8 -62°; C6-C7-O8-H15 73°; C6-C7-C9-O10 -27°; hydrogen bond O8-H···O4 1.92 Å | 0.094
3: O1-C2-C3-O4 -175°; C2-C3-C5-C6 167°; C5-C6-C7-O8 65°; C6-C7-O8-H15 -68°; C6-C7-C9-O10 -25°; hydrogen bond O8-H···O4 1.94 Å | 0.145